# Reaction enthalpies from bond strengths (calculated, isolated molecules, 298.15 K, bond dissociation enthalpies in kJ/mol, ±3 kJ/mol)

CC(=O)Nc1cccc2ccc(C(F)(F)F)cc12 + C -> CC(F)(F)F + CC(=O)Nc1cccc2ccccc12
Broken: C-C in CC(=O)Nc1cccc2ccc(C(F)(F)F)cc12 464.4, C-H in C 438.0
Formed: C-C in CC(F)(F)F 430.4, C-H in CC(=O)Nc1cccc2ccccc12 472.0
ΔH = 902.4 - 902.4 = 0.0 kJ/mol

CC(=O)Nc1cccc2ccc(C(N)=O)cc12 + Br -> CC(=O)Br + NC(=O)c1ccc2cccc(N)c2c1
Broken: C-N in CC(=O)Nc1cccc2ccc(C(N)=O)cc12 326.4, Br-H in Br 364.7
Formed: C-Br in CC(=O)Br 290.0, N-H in NC(=O)c1ccc2cccc(N)c2c1 362.5
ΔH = 691.1 - 652.5 = 38.6 kJ/mol